Conformers (calculated, isolated molecules, atoms numbered as in the SMILES, hydrogens last, ±0.004 eV)

**OCC(O)(O)c1ccc(Cl)cc1**

conformer: shape | energy above the lowest (eV)
1: H13-O1-C2-C3 65°; O1-C2-C3-O4 -65°; C2-C3-O4-H16 169°; C2-C3-O5-H17 -39°; C2-C3-C6-C7 -96°; hydrogen bond O5-H···O1 2.19 Å | 0.000
2: H13-O1-C2-C3 56°; O1-C2-C3-O4 -174°; C2-C3-O4-H16 57°; C2-C3-O5-H17 173°; C2-C3-C6-C7 -81° | 0.138
3: H13-O1-C2-C3 -165°; O1-C2-C3-O4 -71°; C2-C3-O4-H16 171°; C2-C3-O5-H17 -43°; C2-C3-C6-C7 83°; hydrogen bond O5-H···O1 2.11 Å | 0.141
4: H13-O1-C2-C3 -48°; O1-C2-C3-O4 175°; C2-C3-O4-H16 169°; C2-C3-O5-H17 70°; C2-C3-C6-C7 106° | 0.151
5: H13-O1-C2-C3 -61°; O1-C2-C3-O4 -58°; C2-C3-O4-H16 -45°; C2-C3-O5-H17 178°; C2-C3-C6-C7 80° | 0.164

**OCCC(O)(O)C(F)(F)F**

1: H11-O1-C2-C3 173°; O1-C2-C3-C4 -64°; C2-C3-C4-O5 65°; C3-C4-O5-H16 -35°; C3-C4-O6-H17 169°; hydrogen bond O5-H···O1 1.87 Å | 0.000
2: H11-O1-C2-C3 168°; O1-C2-C3-C4 -59°; C2-C3-C4-O5 -178°; C3-C4-O5-H16 -167°; C3-C4-O6-H17 -33°; hydrogen bond O6-H···O1 1.88 Å | 0.079
3: H11-O1-C2-C3 44°; O1-C2-C3-C4 39°; C2-C3-C4-O5 35°; C3-C4-O5-H16 -58°; C3-C4-O6-H17 175°; hydrogen bond O5-H···O1 2.02 Å | 0.100
4: H11-O1-C2-C3 -48°; O1-C2-C3-C4 75°; C2-C3-C4-O5 -58°; C3-C4-O5-H16 176°; C3-C4-O6-H17 -49°; hydrogen bond O1-H···O5 2.03 Å | 0.146
5: H11-O1-C2-C3 -61°; O1-C2-C3-C4 75°; C2-C3-C4-O5 -39°; C3-C4-O5-H16 -175°; C3-C4-O6-H17 48°; hydrogen bond O1-H···O5 2.08 Å | 0.172

17
OCCC(O)(O)C(F)(F)F conformer 1, 0.000 eV
O -1.744 -1.564 0.064
C -0.835 -1.197 1.110
C -0.352 0.209 0.833
C 0.448 0.301 -0.459
O -0.300 0.035 -1.599
O 1.542 -0.567 -0.339
C 0.984 1.728 -0.661
F -0.002 2.614 -0.783
F 1.740 1.795 -1.759
F 1.740 2.107 0.372
H -1.972 -2.489 0.160
H 0.010 -1.884 1.134
H -1.346 -1.223 2.073
H -1.201 0.888 0.765
H 0.282 0.528 1.659
H -0.939 -0.652 -1.361
H 1.945 -0.631 -1.210

17
OCCC(O)(O)C(F)(F)F conformer 2, 0.079 eV
O -0.443 1.727 -1.285
C -1.204 0.537 -1.059
C -1.014 0.129 0.387
C 0.420 -0.140 0.823
O 0.355 -0.536 2.154
O 1.251 0.974 0.718
C 1.081 -1.287 0.027
F 0.291 -2.362 -0.037
F 2.226 -1.658 0.600
F 1.362 -0.923 -1.229
H -0.400 1.897 -2.227
H -0.883 -0.252 -1.739
H -2.263 0.734 -1.233
H -1.368 0.926 1.041
H -1.607 -0.760 0.592
H 1.250 -0.503 2.506
H 0.947 1.497 -0.037

17
OCCC(O)(O)C(F)(F)F conformer 3, 0.100 eV
O 0.315 -2.257 0.525
C 0.782 -1.156 1.301
C 0.826 0.149 0.517
C -0.371 0.293 -0.422
O -1.553 -0.240 0.077
O -0.001 -0.312 -1.637
C -0.684 1.772 -0.691
F -1.132 2.389 0.397
F -1.608 1.892 -1.647
F 0.411 2.413 -1.103
H 0.736 -2.222 -0.339
H 1.767 -1.367 1.718
H 0.080 -1.072 2.127
H 0.843 0.977 1.225
H 1.726 0.214 -0.091
H -1.362 -1.173 0.252
H -0.775 -0.298 -2.210

17
OCCC(O)(O)C(F)(F)F conformer 4, 0.146 eV
O 0.253 -0.673 2.474
C 1.103 -0.799 1.357
C 0.356 -0.895 0.034
C -0.217 0.437 -0.424
O -1.075 0.912 0.582
O 0.756 1.382 -0.746
C -1.029 0.276 -1.720
F -2.002 -0.618 -1.562
F -0.265 -0.122 -2.732
F -1.597 1.438 -2.058
H -0.385 0.016 2.271
H 1.672 -1.714 1.506
H 1.838 0.019 1.333
H 1.031 -1.244 -0.747
H -0.453 -1.616 0.142
H -1.379 1.787 0.318
H 1.393 1.413 -0.028

**OCCC(O)(O)CBr**

1: H9-O1-C2-C3 -169°; O1-C2-C3-C4 63°; C2-C3-C4-O5 -68°; C3-C4-O5-H14 42°; C3-C4-O6-H15 179°; hydrogen bond O5-H···O1 1.91 Å | 0.000
2: H9-O1-C2-C3 -171°; O1-C2-C3-C4 63°; C2-C3-C4-O5 55°; C3-C4-O5-H14 -170°; C3-C4-O6-H15 38°; hydrogen bond O6-H···O1 1.88 Å | 0.032
3: H9-O1-C2-C3 -171°; O1-C2-C3-C4 64°; C2-C3-C4-O5 57°; C3-C4-O5-H14 -160°; C3-C4-O6-H15 34°; hydrogen bond O6-H···O1 1.88 Å | 0.035
4: H9-O1-C2-C3 -72°; O1-C2-C3-C4 -64°; C2-C3-C4-O5 -62°; C3-C4-O5-H14 158°; C3-C4-O6-H15 -34°; hydrogen bond O6-H···O1 1.89 Å | 0.042
5: H9-O1-C2-C3 -49°; O1-C2-C3-C4 75°; C2-C3-C4-O5 -56°; C3-C4-O5-H14 -173°; C3-C4-O6-H15 -66°; hydrogen bond O1-H···O5 2.01 Å | 0.063

17
OCCC(O)(O)CBr conformer 1, 0.000 eV
O 0.017 -2.273 0.668
C -1.014 -1.557 -0.020
C -0.894 -0.091 0.338
C 0.423 0.532 -0.126
O 1.519 0.023 0.574
O 0.517 0.265 -1.504
C 0.383 2.029 0.142
Br 1.961 2.921 -0.553
H 0.063 -3.161 0.313
H -1.993 -1.929 0.287
H -0.906 -1.681 -1.097
H -1.723 0.439 -0.132
H -0.974 0.034 1.418
H 1.382 -0.930 0.649
H 1.338 0.669 -1.807
H -0.463 2.486 -0.359
H 0.364 2.226 1.208

17
OCCC(O)(O)CBr conformer 2, 0.032 eV
O -0.784 1.844 1.246
C -1.529 0.878 0.491
C -0.625 0.323 -0.586
C 0.575 -0.432 -0.031
O 0.063 -1.428 0.821
O 1.463 0.407 0.661
C 1.457 -1.022 -1.128
Br 0.567 -2.375 -2.186
H -1.294 2.094 2.017
H -2.396 1.357 0.033
H -1.867 0.072 1.141
H -0.258 1.134 -1.216
H -1.206 -0.356 -1.209
H 0.810 -1.804 1.295
H 0.922 1.050 1.140
H 1.779 -0.246 -1.812
H 2.324 -1.496 -0.676

17
OCCC(O)(O)CBr conformer 3, 0.035 eV
O -0.143 -0.606 -2.254
C 0.833 0.226 -1.611
C 0.199 0.815 -0.371
C -0.165 -0.233 0.672
O 1.037 -0.926 0.983
O -1.139 -1.127 0.234
C -0.659 0.369 1.980
Br -2.229 1.488 1.780
H 0.282 -1.089 -2.963
H 1.136 1.029 -2.285
H 1.708 -0.364 -1.339
H -0.700 1.368 -0.638
H 0.906 1.515 0.077
H 0.768 -1.764 1.369
H -1.005 -1.256 -0.715
H -0.941 -0.431 2.657
H 0.113 0.987 2.424

17
OCCC(O)(O)CBr conformer 4, 0.042 eV
O 0.876 0.612 2.169
C 0.066 -0.506 1.784
C 0.191 -0.822 0.305
C -0.320 0.304 -0.584
O -1.702 0.446 -0.284
O 0.344 1.512 -0.381
C -0.237 -0.015 -2.070
Br 1.566 -0.365 -2.691
H 1.795 0.337 2.149
H -0.955 -0.220 2.022
H 0.328 -1.381 2.380
H 1.230 -1.031 0.047
H -0.392 -1.718 0.087
H -1.943 1.337 -0.554
H 0.573 1.564 0.559
H -0.826 -0.896 -2.298
H -0.593 0.839 -2.639

**OCCC(O)(O)CC1CCC1**

1: H12-O1-C2-C3 170°; O1-C2-C3-C4 -63°; C2-C3-C4-O5 67°; C3-C4-O5-H17 -41°; C3-C4-O6-H18 173°; hydrogen bond O5-H···O1 1.91 Å | 0.000
2: H12-O1-C2-C3 72°; O1-C2-C3-C4 62°; C2-C3-C4-O5 57°; C3-C4-O5-H17 -175°; C3-C4-O6-H18 43°; hydrogen bond O6-H···O1 1.95 Å | 0.012
3: H12-O1-C2-C3 170°; O1-C2-C3-C4 -63°; C2-C3-C4-O5 65°; C3-C4-O5-H17 -39°; C3-C4-O6-H18 168°; hydrogen bond O5-H···O1 1.90 Å | 0.012
4: H12-O1-C2-C3 -169°; O1-C2-C3-C4 64°; C2-C3-C4-O5 -66°; C3-C4-O5-H17 40°; C3-C4-O6-H18 -173°; hydrogen bond O5-H···O1 1.91 Å | 0.061
5: H12-O1-C2-C3 47°; O1-C2-C3-C4 -71°; C2-C3-C4-O5 56°; C3-C4-O5-H17 179°; C3-C4-O6-H18 -54°; hydrogen bond O1-H···O5 1.99 Å | 0.070